Calculated positions (Å), displacements from the relaxed shape (Å), forces (eV/Å, ±0.009) and work on the way back, half of force times distance (eV), distorted molecules. Atoms in the order of the SMILES, hydrogens last

# CC(C)[C@@H]1[C@@H]2C=CC=C[C@@H]21

atom x y z dx dy dz Fx Fy Fz work
C1 0.10 0.73 2.29 0.00 0.01 0.04 0.85 0.25 -1.82 0.04
C2 -0.43 -0.04 1.05 0.02 0.01 -0.01 -0.31 -0.43 0.54 0.01
C3 -1.78 -0.69 1.38 0.01 0.00 -0.01 0.39 -0.32 0.89 0.00
C4 -0.59 0.87 -0.13 0.01 -0.01 -0.01 0.02 0.29 0.11 0.00
C5 -0.59 0.38 -1.55 0.03 -0.01 0.00 -1.00 0.01 -0.72 0.02
C6 -0.24 -1.02 -1.86 0.04 -0.02 0.02 -2.49 0.47 -0.74 0.06
C7 0.94 -1.53 -1.61 0.02 0.01 -0.01 0.96 -1.83 0.01 0.00
C8 2.00 -0.70 -1.12 -0.01 0.02 -0.02 2.15 -1.89 0.24 0.03
C9 1.86 0.58 -0.90 0.01 -0.02 0.00 -0.24 1.78 -0.06 0.02
C10 0.55 1.21 -1.05 0.00 -0.06 -0.04 0.20 1.94 0.43 0.07
H11 1.10 1.16 2.02 0.02 0.01 0.00 -0.74 -0.23 0.44 0.01
H12 0.21 0.08 3.13 0.00 0.00 0.01 0.03 -0.32 0.56 0.00
H13 -0.57 1.55 2.53 0.00 0.01 0.01 -0.06 0.04 0.13 0.00
H14 0.28 -0.85 0.78 0.02 -0.02 -0.02 -0.23 0.49 0.25 0.01
H15 -2.19 -1.23 0.55 -0.02 0.03 0.01 -0.08 -0.35 -0.51 0.01
H16 -1.73 -1.38 2.25 -0.03 -0.02 0.01 0.21 0.24 -0.51 0.01
H17 -2.51 0.05 1.66 0.02 -0.02 0.03 -0.26 0.55 0.03 0.01
H18 -1.27 1.72 0.05 0.03 0.03 0.00 0.27 -0.41 -0.11 0.00
H19 -1.32 0.86 -2.22 0.02 -0.01 -0.02 0.52 -0.46 0.44 0.00
H20 -1.02 -1.61 -2.36 0.01 -0.02 0.04 0.34 0.12 0.20 0.00
H21 1.13 -2.59 -1.84 0.01 -0.02 0.01 0.00 0.72 0.13 0.01
H22 3.00 -1.16 -1.01 0.01 0.01 -0.01 -0.56 0.24 -0.10 0.00
H23 2.71 1.23 -0.72 0.00 0.01 -0.03 -0.03 -0.17 0.13 0.00
H24 0.57 2.28 -1.33 0.00 -0.02 -0.01 0.05 -0.72 0.03 -0.01

Sum of the work: 0.28 eV. Energy above the relaxed shape: 0.26 eV

# COC(=O)[C@H]1C=C[C@H](C(F)(F)F)C=C1

atom x y z dx dy dz Fx Fy Fz work
C1 1.01 4.04 0.41 0.01 0.05 -0.07 3.81 3.81 3.72 0.02
O2 0.29 3.07 -0.04 0.12 0.22 -0.24 -4.77 -7.56 0.11 1.13
C3 0.35 1.67 0.82 -0.16 -0.07 -0.04 11.92 10.08 4.34 1.39
O4 1.32 1.55 1.62 -0.11 -0.12 -0.02 -2.99 1.64 -2.63 -0.09
C5 -0.40 0.67 0.64 0.02 0.08 0.15 -11.41 -6.49 -7.62 0.95
C6 -0.36 0.42 -1.08 -0.02 0.13 -0.10 2.00 -16.84 9.51 1.59
C7 -0.22 -0.88 -1.57 -0.09 0.04 -0.10 -0.35 2.56 7.61 0.31
C8 0.03 -2.14 -0.41 -0.03 0.00 0.20 3.38 0.36 -9.25 0.98
C9 -0.87 -3.24 -0.85 0.13 -0.06 0.08 -5.84 -0.92 8.11 0.03
F10 -0.78 -4.51 -0.03 0.03 -0.21 0.19 0.63 3.24 -1.74 0.50
F11 -2.28 -2.90 -0.64 -0.05 -0.15 0.01 1.75 0.34 1.52 0.06
F12 -1.00 -3.56 -2.00 -0.02 -0.04 0.22 2.31 -1.86 -6.59 0.71
C13 0.29 -1.69 0.90 0.22 0.14 0.05 -2.46 -3.86 2.89 0.47
C14 -0.22 -0.55 1.37 -0.09 0.06 0.03 2.02 -0.38 -0.49 0.11
H15 2.14 3.70 0.18 0.10 -0.08 -0.03 -2.03 1.95 0.77 0.19
H16 0.86 4.33 1.61 -0.10 0.10 0.07 0.69 -1.21 -2.60 0.19
H17 0.56 5.00 -0.02 -0.05 0.20 0.09 1.36 -1.17 -0.17 0.16
H18 -1.58 0.97 0.77 -0.16 0.01 0.06 2.48 -0.43 -0.38 0.21
H19 -0.48 1.18 -1.46 0.00 0.05 0.19 -1.99 13.83 -7.77 0.39
H20 -0.07 -0.93 -2.55 0.03 0.14 -0.01 0.42 -1.19 -4.09 0.06
H21 1.02 -2.68 -1.08 0.02 -0.05 -0.19 -1.69 1.55 2.30 0.27
H22 0.24 -2.73 1.52 -0.03 -0.08 -0.01 0.74 2.88 -0.42 0.12
H23 -0.18 -0.28 2.36 -0.10 0.16 -0.05 0.00 -0.32 2.88 0.10

Sum of the work: 9.84 eV. Energy above the relaxed shape: 10.09 eV

# O=C(O)C/C=N\CCCl

atom x y z dx dy dz Fx Fy Fz work
O1 0.62 -2.33 2.17 0.09 0.15 0.03 -1.15 -1.13 -1.05 0.15
C2 -0.33 -2.12 1.43 0.07 -0.05 -0.06 -0.02 0.47 4.34 0.14
O3 -1.60 -2.55 1.66 0.05 0.00 0.01 0.00 -2.46 1.03 -0.01
C4 -0.31 -1.03 0.48 0.04 -0.01 0.06 2.62 -4.91 -4.37 0.05
C5 1.07 -0.49 0.38 0.04 -0.04 0.15 -5.17 6.00 -7.89 0.82
N6 1.41 0.44 -0.54 0.02 -0.01 0.05 0.02 -1.28 2.30 -0.06
C7 0.43 1.10 -1.41 0.03 0.04 0.05 -1.02 -2.46 -3.42 0.15
C8 0.23 2.58 -1.14 0.00 0.06 -0.06 -1.92 -0.66 -0.05 0.02
Cl9 -0.67 2.62 0.47 -0.07 -0.06 -0.03 0.34 0.54 -0.71 0.02
H10 -1.68 -3.33 2.35 -0.07 -0.12 0.00 0.85 2.33 -1.82 0.17
H11 -0.65 -1.67 -0.54 0.09 -0.21 -0.04 0.90 2.06 1.95 0.21
H12 -1.02 -0.36 0.64 0.04 -0.13 -0.06 -3.36 3.06 0.81 0.29
H13 1.76 -0.91 0.88 -0.04 -0.04 0.01 5.24 -2.78 3.73 0.03
H14 -0.52 0.51 -1.55 0.06 -0.06 -0.09 0.31 0.93 1.04 0.07
H15 0.70 0.95 -2.57 -0.10 -0.08 -0.10 0.57 0.68 2.43 0.18
H16 -0.37 3.16 -1.93 0.02 0.12 -0.12 0.72 -1.17 1.25 0.14
H17 1.17 3.03 -1.01 -0.02 0.02 -0.03 1.08 0.78 0.42 0.01

Sum of the work: 2.38 eV. Energy above the relaxed shape: 2.35 eV

# COc1ccc(-c2cccnc2O)cc1

atom x y z dx dy dz Fx Fy Fz work
C1 -3.36 -2.13 2.60 0.00 -0.01 0.00 -5.11 2.87 -2.86 0.01
O2 -3.37 -1.86 1.17 -0.08 -0.06 -0.06 2.87 0.20 1.87 0.18
C3 -2.15 -1.25 0.94 0.00 -0.07 0.14 -1.62 2.33 -7.93 0.64
C4 -2.10 -0.81 -0.53 0.00 0.06 0.03 0.93 -0.04 3.37 -0.05
C5 -0.96 0.04 -0.88 0.03 0.28 0.20 -7.35 -3.75 -8.40 1.48
C6 0.19 0.24 -0.27 0.09 0.13 0.00 -1.64 -2.97 5.10 0.27
C7 1.29 0.81 -0.79 0.04 -0.01 0.07 0.67 3.46 -4.04 0.15
C8 1.11 1.73 -1.84 0.04 -0.09 -0.03 -2.44 6.97 -1.50 0.34
C9 2.10 2.73 -2.35 -0.05 0.25 0.03 1.87 -10.96 5.74 1.33
C10 3.36 1.98 -2.10 -0.06 -0.12 -0.13 1.27 7.69 -1.49 0.40
N11 3.55 1.16 -1.14 -0.09 0.01 -0.08 2.44 -0.87 -0.24 0.10
C12 2.59 0.57 -0.50 0.00 0.02 0.03 -1.51 4.21 -4.52 0.03
O13 2.87 -0.29 0.29 0.02 0.13 -0.09 5.08 -6.57 6.46 0.67
C14 0.10 -0.32 1.00 0.07 -0.11 -0.08 2.57 1.67 4.18 0.17
C15 -1.07 -0.80 1.64 0.01 0.04 0.02 0.19 -0.88 -2.15 0.04
H16 -4.33 -2.53 2.71 0.00 0.06 -0.04 -0.50 -1.75 0.74 0.07
H17 -2.53 -2.59 2.86 0.04 0.21 -0.04 3.25 -2.41 1.62 0.22
H18 -3.56 -1.17 3.01 -0.25 0.05 -0.21 0.84 0.91 1.06 0.19
H19 -3.01 -1.24 -1.12 -0.07 -0.09 0.06 2.10 1.43 0.46 0.12
H20 -1.06 0.05 -2.16 -0.11 0.08 -0.02 0.71 0.88 3.50 0.04
H21 0.06 2.33 -2.15 0.00 0.23 -0.06 1.98 -2.87 1.23 0.37
H22 1.96 3.31 -3.09 -0.06 0.06 0.02 -1.01 3.85 -4.42 -0.10
H23 4.31 2.68 -2.41 0.01 0.10 -0.03 -1.72 -2.39 0.35 0.13
H24 3.90 -0.37 0.31 0.09 0.09 -0.12 -2.58 0.21 -0.02 0.11
H25 1.04 -0.09 1.74 0.18 -0.13 0.01 -2.50 -0.87 -1.83 0.18
H26 -1.17 -1.17 2.57 -0.07 -0.10 -0.11 1.19 -0.38 3.74 0.23

Sum of the work: 7.30 eV. Energy above the relaxed shape: 7.47 eV